**Calculated tautomeric equilibria (isolated molecules, 298.15 K, ±1.4 kJ/mol)**

tautomer A: tautomer B; ΔH (A to B) (kJ/mol); ΔG (A to B) (kJ/mol); B at equilibrium (%)
OC(O)=CC(O)O: O=C(O)CC(O)O; -94.0; -93.0; >99